# Acidities (calculated, isolated molecules, 298.15 K, machine-learned potential, ±2 kJ/mol)

## CNC(=O)CC=[N+]=[N-]

ion formed: atom, deprotonation enthalpy (kJ/mol)
C[N-]C(=O)CC=[N+]=[N-]: N, 1474.7
CNC(=O)[CH-]C=[N+]=[N-]: C, 1509.1

## CC(=O)OC1CC(=O)N(OC(C)=O)C1

CC(=O)OC1[CH-]C(=O)N(OC(C)=O)C1: C, 1456.6
[CH2-]C(=O)ON1CC(OC(C)=O)CC1=O: C, 1499.5
[CH2-]C(=O)OC1CC(=O)N(OC(C)=O)C1: C, 1514.7

## C[Si](C)(C)C12CCCC1C(CCO)C2

C[Si](C)(C)C12CCCC1C(CC[O-])C2: O, 1557.9